Computed effects of one substituent (isolated molecules, 298.15 K, from a machine-learned potential, ±0.02 eV)

**Bond dissociation enthalpy**

{"substituent": "methylsulfonyl", "molecule": "CN(C)CC(=O)c1cccc(S(C)(=O)=O)c1", "product": "CN(C)C[C]=O + CS(=O)(=O)c1c[c]ccc1", "bond_dissociation_enthalpy_ev": 4.201}
{"substituent": "H", "molecule": "CN(C)CC(=O)c1ccccc1", "product": "CN(C)C[C]=O + [c]1ccccc1", "bond_dissociation_enthalpy_ev": 4.161}
{"substituent": "vinyl", "molecule": "C=Cc1cccc(C(=O)CN(C)C)c1", "product": "C=Cc1c[c]ccc1 + CN(C)C[C]=O", "bond_dissociation_enthalpy_ev": 4.175}
{"substituent": "chloro", "molecule": "CN(C)CC(=O)c1cccc(Cl)c1", "product": "CN(C)C[C]=O + Clc1c[c]ccc1", "bond_dissociation_enthalpy_ev": 4.163}
{"substituent": "tert-butyl", "molecule": "CN(C)CC(=O)c1cccc(C(C)(C)C)c1", "product": "CN(C)C[C]=O + CC(C)(C)c1c[c]ccc1", "bond_dissociation_enthalpy_ev": 4.183}
{"substituent": "ethyl", "molecule": "CCc1cccc(C(=O)CN(C)C)c1", "product": "CCc1c[c]ccc1 + CN(C)C[C]=O", "bond_dissociation_enthalpy_ev": 4.168}
{"substituent": "carbamoyl", "molecule": "CN(C)CC(=O)c1cccc(C(N)=O)c1", "product": "CN(C)C[C]=O + NC(=O)c1c[c]ccc1", "bond_dissociation_enthalpy_ev": 4.203}
{"substituent": "dimethylamino", "molecule": "CN(C)CC(=O)c1cccc(N(C)C)c1", "product": "CN(C)C[C]=O + CN(C)c1c[c]ccc1", "bond_dissociation_enthalpy_ev": 4.168}

**Deprotonation enthalpy**

{"substituent": "H", "molecule": "CONC(N)=O", "product": "CONC([NH-])=O", "deprotonation_enthalpy_ev": 15.566}
{"substituent": "4-aminophenyl", "molecule": "CONC(=O)Nc1ccc(N)cc1", "product": "CONC(=O)[N-]c1ccc(N)cc1", "deprotonation_enthalpy_ev": 15.096}
{"substituent": "bromo", "molecule": "CONC(=O)NBr", "product": "CONC(=O)[N-]Br", "deprotonation_enthalpy_ev": 14.615}
{"substituent": "propynyl", "molecule": "CC#CNC(=O)NOC", "product": "CC#C[N-]C(=O)NOC", "deprotonation_enthalpy_ev": 14.827}
{"substituent": "trifluoromethyl", "molecule": "CONC(=O)NC(F)(F)F", "product": "CONC(=O)[N-]C(F)(F)F", "deprotonation_enthalpy_ev": 14.474}
{"substituent": "methylsulfonyl", "molecule": "CONC(=O)NS(C)(=O)=O", "product": "CONC(=O)[N-]S(C)(=O)=O", "deprotonation_enthalpy_ev": 14.194}